# Enthalpies of isomers of C11H19ClN2O4, calculated (gas phase, 298.15 K, machine-learned potential, ±0.3 kcal/mol)

isomer: enthalpy above the lowest of these (kcal/mol)
C=C[C@]1([C@@](O)(CO)NO)COC[C@H]2CCN[C@]21Cl: 0.0
C=C[C@]1([C@](O)(CO)NO)COC[C@@H]2CCN[C@@]21Cl: 1.4
C=C[C@]1([C@](O)(CO)NO)COC[C@H]2CCN[C@]21Cl: 4.6
C=C[C@]1([C@](O)(CO)NO)COC[C@@H]2CCN[C@]21Cl: 6.4